# Conformers (computed, gas phase, atoms numbered as in the SMILES, hydrogens last, machine-learned potential, ±0.1 kcal/mol)

## N#C[C@@H](O)/C=C/C(=O)[N+](=O)[O-]

conformer: shape, relative energy (kcal/mol)
1: C2-C3-O4-H13 -59°; C2-C3-C5-C6 -124°; C5-C6-C7-O8 1°; C6-C7-N9-O10 -16°, 0.00
2: C2-C3-O4-H13 61°; C2-C3-C5-C6 -1°; C5-C6-C7-O8 -3°; C6-C7-N9-O10 176°, 0.14
3: C2-C3-O4-H13 -63°; C2-C3-C5-C6 9°; C5-C6-C7-O8 -2°; C6-C7-N9-O10 174°, 0.66
4: C2-C3-O4-H13 -56°; C2-C3-C5-C6 113°; C5-C6-C7-O8 3°; C6-C7-N9-O10 0°, 1.19
5: C2-C3-O4-H13 51°; C2-C3-C5-C6 119°; C5-C6-C7-O8 0°; C6-C7-N9-O10 -3°, 1.36

## N#C[C@@H](O)/C=C\C(=O)[N+](=O)[O-]

1: C2-C3-O4-H13 -60°; C2-C3-C5-C6 77°; C5-C6-C7-O8 -4°; C6-C7-N9-O10 -168°, 0.00
2: C2-C3-O4-H13 -159°; C2-C3-C5-C6 164°; C5-C6-C7-O8 15°; C6-C7-N9-O10 2°; hydrogen bond O4-H···O8 2.14 Å, 0.44
3: C2-C3-O4-H13 57°; C2-C3-C5-C6 -63°; C5-C6-C7-O8 -16°; C6-C7-N9-O10 170°; hydrogen bond O4-H···O8 1.96 Å, 0.65
4: C2-C3-O4-H13 44°; C2-C3-C5-C6 85°; C5-C6-C7-O8 -9°; C6-C7-N9-O10 -4°, 1.04

## O=Cc1ncn(C[N+](=O)[O-])n1

1: O1-C2-C3-N4 0°; C5-N6-C7-N8 -87°; N6-C7-N8-O9 -167°, 0.00
2: O1-C2-C3-N4 -177°; C5-N6-C7-N8 -86°; N6-C7-N8-O9 18°, 0.17

## O=C(Cc1ccnnn1)N1C[C@@H]2NCOC[C@@]23CCCC[C@@H]13

1: O1-C2-C3-C4 -66°; C2-C3-C4-C5 60°; O1-C2-N10-C11 2°; C11 on C12 axial; C18 on C17 axial; C22 on C17 equatorial; C16 on C17 equatorial; C12 on C17 axial; N10 on C22 equatorial, 0.00
2: O1-C2-C3-C4 -99°; C2-C3-C4-C5 52°; O1-C2-N10-C11 -7°; C11 on C12 axial; C18 on C17 axial; C22 on C17 equatorial; C16 on C17 equatorial; C12 on C17 axial; N10 on C22 equatorial, 0.72
3: O1-C2-C3-C4 -14°; C2-C3-C4-C5 56°; O1-C2-N10-C11 -178°; C11 on C12 axial; C18 on C17 axial; C22 on C17 equatorial; C16 on C17 equatorial; C12 on C17 axial; N10 on C22 equatorial, 1.11
4: O1-C2-C3-C4 89°; C2-C3-C4-C5 -52°; O1-C2-N10-C11 -12°, 2.90

## O=C(Cc1ccnnn1)N1C[C@@H]2NCOC[C@@]23CCCC[C@H]13

1: O1-C2-C3-C4 75°; C2-C3-C4-C5 -66°; O1-C2-N10-C11 -159°; C11 on C12 axial; C18 on C17 axial; C22 on C17 equatorial; C16 on C17 axial; C12 on C17 equatorial; N10 on C22 equatorial, 0.00
2: O1-C2-C3-C4 -1°; C2-C3-C4-C5 -51°; O1-C2-N10-C11 -162°; C11 on C12 axial; C18 on C17 axial; C22 on C17 equatorial; C16 on C17 axial; C12 on C17 equatorial; N10 on C22 equatorial, 1.51
3: O1-C2-C3-C4 -19°; C2-C3-C4-C5 62°; O1-C2-N10-C11 16°; C11 on C12 axial; C18 on C17 axial; C22 on C17 equatorial; C16 on C17 axial; C12 on C17 equatorial; N10 on C22 equatorial, 2.44
4: O1-C2-C3-C4 -22°; C2-C3-C4-C5 61°; O1-C2-N10-C11 17°; C11 on C12 axial; C18 on C17 axial; C22 on C17 equatorial; C16 on C17 axial; C12 on C17 equatorial; N10 on C22 equatorial, 2.47
5: O1-C2-C3-C4 -125°; C2-C3-C4-C5 -148°; O1-C2-N10-C11 -161°; C11 on C12 axial; C18 on C17 axial; C22 on C17 equatorial; C16 on C17 axial; C12 on C17 equatorial; N10 on C22 equatorial, 2.99

## O=C(Cc1ccnnn1)N1C[C@@H]2NCOC[C@]23CCCC[C@@H]13

1: O1-C2-C3-C4 86°; C2-C3-C4-C5 -61°; O1-C2-N10-C11 -152°; C11 on C12 equatorial; C18 on C17 axial; C22 on C17 equatorial; C16 on C17 axial; C12 on C17 equatorial; N10 on C22 equatorial, 0.00
2: O1-C2-C3-C4 78°; C2-C3-C4-C5 -92°; O1-C2-N10-C11 -160°; C11 on C12 equatorial; C18 on C17 axial; C22 on C17 equatorial; C16 on C17 axial; C12 on C17 equatorial; N10 on C22 equatorial, 0.54
3: O1-C2-C3-C4 -90°; C2-C3-C4-C5 58°; O1-C2-N10-C11 152°; C11 on C12 equatorial; C18 on C17 axial; C22 on C17 equatorial; C16 on C17 axial; C12 on C17 equatorial; N10 on C22 equatorial, 0.90
4: O1-C2-C3-C4 18°; C2-C3-C4-C5 -59°; O1-C2-N10-C11 153°; C11 on C12 equatorial; C18 on C17 axial; C22 on C17 equatorial; C16 on C17 axial; C12 on C17 equatorial; N10 on C22 equatorial, 1.96